Relaxed molecules: computed positions (Å); atoms in the order of the SMILES, hydrogens last

# COP(OC)OCC(=O)O

Bonds of each atom but hydrogen, with their lengths:
C1: O2 1.432, H11 1.086, H12 1.086, H13 1.091
O2: C1 1.432, P3 1.628
P3: O2 1.628, O4 1.623, O6 1.614
O4: P3 1.623, C5 1.426
C5: O4 1.426, H14 1.086, H15 1.088, H16 1.091
O6: P3 1.614, C7 1.411
C7: O6 1.411, C8 1.509, H17 1.089, H18 1.089
C8: C7 1.509, O9 1.199, O10 1.348
O9: C8 1.199
O10: C8 1.348, H19 0.964

Angles: C1–O2–P3 117°, O2–P3–O4 96°, O2–P3–O6 103°, O4–P3–O6 97°, P3–O4–C5 116°, P3–O6–C7 121°, O6–C7–C8 111°, C7–C8–O9 127°, C7–C8–O10 110°, O9–C8–O10 123°

atom x y z
C1 -1.518 0.758 -1.599
O2 -1.026 0.074 -0.441
P3 -0.580 0.993 0.826
O4 -0.537 -0.208 1.917
C5 -1.799 -0.737 2.319
O6 1.014 1.151 0.629
C7 1.828 0.045 0.307
C8 2.095 -0.031 -1.176
O9 1.678 0.711 -2.021
O10 2.907 -1.075 -1.438
H11 -2.117 0.045 -2.158
H12 -0.688 1.105 -2.208
H13 -2.142 1.605 -1.311
H14 -1.641 -1.266 3.254
H15 -2.178 -1.422 1.563
H16 -2.525 0.062 2.477
H17 1.388 -0.897 0.631
H18 2.783 0.164 0.817
H19 3.058 -1.074 -2.390

# C=CCCC(=S)c1ccc(Cl)cc1

Bonds of each atom but hydrogen, with their lengths:
C1: C2 1.331, H14 1.080, H15 1.083
C2: C1 1.331, C3 1.497, H16 1.086
C3: C2 1.497, C4 1.539, H17 1.090, H18 1.093
C4: C3 1.539, C5 1.507, H19 1.092, H20 1.087
C5: C4 1.507, S6 1.630, C7 1.479
S6: C5 1.630
C7: C5 1.479, C8 1.400, C13 1.398
C8: C7 1.400, C9 1.389, H21 1.080
C9: C8 1.389, C10 1.388, H22 1.080
C10: C9 1.388, Cl11 1.728, C12 1.390
Cl11: C10 1.728
C12: C10 1.390, C13 1.386, H23 1.080
C13: C7 1.398, C12 1.386, H24 1.081

Angles: C1–C2–C3 124°, C2–C3–C4 112°, C3–C4–C5 112°, C4–C5–S6 121°, C4–C5–C7 117°, S6–C5–C7 122°, C5–C7–C8 121°, C5–C7–C13 121°, C8–C7–C13 118°, C7–C8–C9 121°, C8–C9–C10 119°, C9–C10–Cl11 119°, C9–C10–C12 121°, Cl11–C10–C12 120°, C10–C12–C13 119°, C7–C13–C12 121°

atom x y z
C1 -0.121 -1.100 2.708
C2 1.100 -1.198 2.187
C3 1.377 -1.564 0.762
C4 2.120 -0.443 0.013
C5 1.347 0.851 0.020
S6 1.939 2.169 0.775
C7 0.028 0.860 -0.648
C8 -0.256 -0.024 -1.696
C9 -1.487 -0.003 -2.338
C10 -2.456 0.895 -1.913
Cl11 -3.997 0.916 -2.694
C12 -2.208 1.773 -0.864
C13 -0.968 1.755 -0.246
H14 -0.273 -0.822 3.740
H15 -1.001 -1.297 2.109
H16 1.964 -0.981 2.808
H17 0.439 -1.799 0.259
H18 2.004 -2.458 0.722
H19 2.305 -0.759 -1.016
H20 3.086 -0.261 0.478
H21 0.490 -0.727 -2.036
H22 -1.697 -0.675 -3.157
H23 -2.978 2.458 -0.542
H24 -0.758 2.435 0.568

# NC(=O)[C@@H]1CO[C@@H](C(=O)OO)C1

Bonds of each atom but hydrogen, with their lengths:
N1: C2 1.359, H13 1.004, H14 1.005
C2: N1 1.359, O3 1.216, C4 1.521
O3: C2 1.216
C4: C2 1.521, C5 1.523, C12 1.541, H15 1.086
C5: C4 1.523, O6 1.431, H16 1.090, H17 1.088
O6: C5 1.431, C7 1.416
C7: O6 1.416, C8 1.514, C12 1.548, H18 1.089
C8: C7 1.514, O9 1.205, O10 1.342
O9: C8 1.205
O10: C8 1.342, O11 1.437
O11: O10 1.437, H19 0.981
C12: C4 1.541, C7 1.548, H20 1.087, H21 1.088

Angles: N1–C2–O3 123°, N1–C2–C4 116°, O3–C2–C4 122°, C2–C4–C5 114°, C2–C4–C12 111°, C5–C4–C12 102°, C4–C5–O6 104°, C5–O6–C7 107°, O6–C7–C8 109°, O6–C7–C12 107°, C8–C7–C12 110°, C7–C8–O9 126°, C7–C8–O10 111°, O9–C8–O10 123°, C8–O10–O11 111°, C4–C12–C7 104°

C7 [C@@H]: H18, C8, C12 clockwise seen from O6

atom x y z
N1 2.184 0.944 1.395
C2 0.978 1.385 1.839
O3 0.857 2.351 2.568
C4 -0.232 0.625 1.319
C5 -0.046 -0.886 1.293
O6 0.692 -1.130 0.091
C7 0.179 -0.262 -0.903
C8 -0.850 -1.000 -1.732
O9 -1.694 -1.754 -1.318
O10 -0.735 -0.672 -3.028
O11 -1.768 -1.304 -3.802
C12 -0.483 0.930 -0.171
H13 3.007 1.387 1.762
H14 2.259 0.081 0.885
H15 -1.074 0.929 1.934
H16 -1.008 -1.397 1.249
H17 0.544 -1.279 2.118
H18 1.003 0.043 -1.546
H19 -2.211 -1.830 -3.103
H20 -0.050 1.878 -0.480
H21 -1.552 0.961 -0.371

# CS/C=C/C=C/C=C/CC(=O)O

Bonds of each atom but hydrogen, with their lengths:
C1: S2 1.803, H13 1.088, H14 1.087, H15 1.086
S2: C1 1.803, C3 1.742
C3: S2 1.742, C4 1.344, H16 1.085
C4: C3 1.344, C5 1.443, H17 1.086
C5: C4 1.443, C6 1.348, H18 1.086
C6: C5 1.348, C7 1.445, H19 1.086
C7: C6 1.445, C8 1.340, H20 1.086
C8: C7 1.340, C9 1.492, H21 1.084
C9: C8 1.492, C10 1.507, H22 1.094, H23 1.089
C10: C9 1.507, O11 1.201, O12 1.350
O11: C10 1.201
O12: C10 1.350, H24 0.966

Angles: C1–S2–C3 100°, S2–C3–C4 123°, C3–C4–C5 123°, C4–C5–C6 124°, C5–C6–C7 124°, C6–C7–C8 124°, C7–C8–C9 123°, C8–C9–C10 113°, C9–C10–O11 126°, C9–C10–O12 111°, O11–C10–O12 123°

C3=C4 E: S2 and C5 on opposite sides
C5=C6 E: C4 and C7 on opposite sides
C7=C8 E: C6 and C9 on opposite sides

atom x y z
C1 -0.390 1.803 5.758
S2 0.127 2.693 4.278
C3 0.266 1.359 3.166
C4 0.110 1.485 1.837
C5 0.337 0.399 0.914
C6 0.188 0.504 -0.422
C7 0.409 -0.592 -1.338
C8 0.263 -0.496 -2.667
C9 0.505 -1.632 -3.603
C10 -0.640 -1.855 -4.557
O11 -1.542 -1.092 -4.771
O12 -0.524 -3.042 -5.190
H13 0.330 1.025 6.002
H14 -0.416 2.528 6.567
H15 -1.378 1.372 5.627
H16 0.558 0.407 3.597
H17 -0.195 2.441 1.423
H18 0.643 -0.554 1.335
H19 -0.115 1.456 -0.848
H20 0.710 -1.541 -0.904
H21 -0.053 0.442 -3.108
H22 1.383 -1.447 -4.229
H23 0.701 -2.560 -3.067
H24 -1.274 -3.099 -5.796

# C[S@@](=O)C[C@@H]([SiH3])C=O

Bonds of each atom but hydrogen, with their lengths:
C1: S2 1.794, H9 1.088, H10 1.086, H11 1.090
S2: C1 1.794, O3 1.486, C4 1.813
O3: S2 1.486
C4: S2 1.813, C5 1.521, H12 1.093, H13 1.090
C5: C4 1.521, Si6 1.894, C7 1.499, H14 1.097
Si6: C5 1.894, H15 1.475, H16 1.473, H17 1.475
C7: C5 1.499, O8 1.208, H18 1.103
O8: C7 1.208

Angles: C1–S2–O3 107°, C1–S2–C4 96°, O3–S2–C4 105°, S2–C4–C5 109°, C4–C5–Si6 111°, C4–C5–C7 113°, Si6–C5–C7 109°, C5–C7–O8 124°

C5 [C@@H]: H14, Si6, C7 clockwise seen from C4

atom x y z
C1 -0.560 2.682 1.224
S2 -1.270 1.386 0.206
O3 -1.281 1.889 -1.192
C4 0.155 0.270 0.308
C5 -0.079 -0.913 -0.619
Si6 1.548 -1.813 -0.978
C7 -1.069 -1.892 -0.064
O8 -1.381 -1.947 1.102
H9 0.368 3.018 0.767
H10 -1.280 3.495 1.253
H11 -0.392 2.297 2.230
H12 1.024 0.860 0.005
H13 0.259 -0.059 1.342
H14 -0.440 -0.565 -1.595
H15 1.288 -3.009 -1.802
H16 2.436 -0.884 -1.697
H17 2.165 -2.211 0.301
H18 -1.491 -2.605 -0.792

# CC(C)CCCF

Bonds of each atom but hydrogen, with their lengths:
C1: C2 1.524, H8 1.091, H9 1.090, H10 1.091
C2: C1 1.524, C3 1.523, C4 1.528, H11 1.095
C3: C2 1.523, H12 1.089, H13 1.090, H14 1.092
C4: C2 1.528, C5 1.522, H15 1.094, H16 1.093
C5: C4 1.522, C6 1.508, H17 1.094, H18 1.090
C6: C5 1.508, F7 1.392, H19 1.091, H20 1.090
F7: C6 1.392

Angles: C1–C2–C3 110°, C1–C2–C4 110°, C3–C2–C4 112°, C2–C4–C5 114°, C4–C5–C6 113°, C5–C6–F7 110°

atom x y z
C1 1.607 1.737 0.285
C2 0.792 0.502 0.648
C3 1.695 -0.723 0.714
C4 -0.349 0.317 -0.351
C5 -1.321 -0.799 0.003
C6 -2.470 -0.897 -0.968
F7 -1.993 -1.215 -2.236
H8 0.982 2.631 0.266
H9 2.414 1.901 0.999
H10 2.052 1.619 -0.704
H11 0.351 0.659 1.638
H12 1.164 -1.610 1.055
H13 2.527 -0.553 1.398
H14 2.111 -0.939 -0.272
H15 -0.907 1.255 -0.426
H16 0.074 0.128 -1.341
H17 -1.740 -0.625 0.999
H18 -0.813 -1.763 0.033
H19 -3.001 0.052 -1.055
H20 -3.174 -1.679 -0.684

# COc1ccc(C/C=C/c2ccc(Cl)cc2)cc1

Bonds of each atom but hydrogen, with their lengths:
C1: O2 1.415, H19 1.091, H20 1.091, H21 1.085
O2: C1 1.415, C3 1.360
C3: O2 1.360, C4 1.391, C18 1.397
C4: C3 1.391, C5 1.395, H22 1.078
C5: C4 1.395, C6 1.389, H23 1.082
C6: C5 1.389, C7 1.502, C17 1.397
C7: C6 1.502, C8 1.505, H24 1.095, H25 1.095
C8: C7 1.505, C9 1.336, H26 1.085
C9: C8 1.336, C10 1.468, H27 1.084
C10: C9 1.468, C11 1.400, C16 1.397
C11: C10 1.400, C12 1.387, H28 1.081
C12: C11 1.387, C13 1.389, H29 1.080
C13: C12 1.389, Cl14 1.732, C15 1.386
Cl14: C13 1.732
C15: C13 1.386, C16 1.390, H30 1.079
C16: C10 1.397, C15 1.390, H31 1.082
C17: C6 1.397, C18 1.383, H32 1.082
C18: C3 1.397, C17 1.383, H33 1.080

Angles: C1–O2–C3 117°, O2–C3–C4 125°, O2–C3–C18 116°, C4–C3–C18 120°, C3–C4–C5 119°, C4–C5–C6 122°, C5–C6–C7 121°, C5–C6–C17 118°, C7–C6–C17 121°, C6–C7–C8 115°, C7–C8–C9 125°, C8–C9–C10 126°, C9–C10–C11 123°, C9–C10–C16 119°, C11–C10–C16 118°, C10–C11–C12 121°, C11–C12–C13 119°, C12–C13–Cl14 119°, C12–C13–C15 121°, Cl14–C13–C15 120°, C13–C15–C16 119°, C10–C16–C15 122°, C6–C17–C18 121°, C3–C18–C17 120°

C8=C9 E: C7 and C10 on opposite sides

atom x y z
C1 0.003 3.756 3.919
O2 0.997 2.788 3.643
C3 1.106 2.372 2.353
C4 0.316 2.835 1.306
C5 0.524 2.338 0.019
C6 1.503 1.389 -0.247
C7 1.686 0.830 -1.629
C8 0.819 -0.359 -1.945
C9 -0.050 -0.924 -1.102
C10 -0.899 -2.086 -1.393
C11 -1.113 -2.572 -2.688
C12 -1.913 -3.682 -2.915
C13 -2.518 -4.318 -1.838
Cl14 -3.521 -5.701 -2.121
C15 -2.338 -3.854 -0.544
C16 -1.533 -2.740 -0.334
C17 2.284 0.937 0.820
C18 2.095 1.418 2.103
H19 -0.993 3.378 3.684
H20 0.183 4.676 3.361
H21 0.071 3.959 4.983
H22 -0.453 3.573 1.470
H23 -0.097 2.701 -0.789
H24 1.488 1.611 -2.371
H25 2.733 0.545 -1.773
H26 0.945 -0.768 -2.942
H27 -0.140 -0.519 -0.100
H28 -0.661 -2.073 -3.534
H29 -2.077 -4.049 -3.917
H30 -2.819 -4.357 0.281
H31 -1.388 -2.374 0.674
H32 3.052 0.196 0.639
H33 2.702 1.075 2.928

# N#C[C@@H](CC(=O)O)C(=O)O

Bonds of each atom but hydrogen, with their lengths:
N1: C2 1.155
C2: N1 1.155, C3 1.465
C3: C2 1.465, C4 1.527, C8 1.523, H11 1.091
C4: C3 1.527, C5 1.506, H12 1.089, H13 1.088
C5: C4 1.506, O6 1.201, O7 1.341
O6: C5 1.201
O7: C5 1.341, H14 0.965
C8: C3 1.523, O9 1.200, O10 1.334
O9: C8 1.200
O10: C8 1.334, H15 0.966

Angles: N1–C2–C3 176°, C2–C3–C4 112°, C2–C3–C8 114°, C4–C3–C8 110°, C3–C4–C5 111°, C4–C5–O6 125°, C4–C5–O7 111°, O6–C5–O7 124°, C3–C8–O9 122°, C3–C8–O10 113°, O9–C8–O10 125°

C3 [C@@H]: H11, C4, C8 clockwise seen from C2

atom x y z
N1 2.078 -1.090 1.777
C2 1.394 -0.331 1.239
C3 0.600 0.654 0.501
C4 0.523 0.322 -0.987
C5 -0.248 -0.950 -1.220
O6 -0.813 -1.573 -0.363
O7 -0.234 -1.303 -2.514
C8 -0.799 0.862 1.067
O9 -1.684 1.360 0.428
O10 -0.896 0.504 2.348
H11 1.103 1.616 0.610
H12 1.520 0.220 -1.412
H13 0.013 1.128 -1.511
H14 -0.756 -2.111 -2.586
H15 -1.803 0.691 2.624